# Enthalpies of homolysis (calculated, isolated molecules, 298.15 K, from a machine-learned potential, ±1.9 kJ/mol)

## CC(=O)C=CC#N

| bond | radicals formed | enthalpy of homolysis (kJ/mol) |
| --- | --- | --- |
| C-C | [CH]=CC(C)=O + [C]#N | 543.4 |
| C-H | CC(=O)[C]=CC#N + [H] (hydrogen atom) | 468.0 |
| C-H | CC(=O)C=[C]C#N + [H] (hydrogen atom) | 441.7 |
| C-H | [CH2]C(=O)C=CC#N + [H] (hydrogen atom) | 407.1 |
| C-C | C[C]=O (acetyl radical) + [CH]=CC#N | 404.5 |
| C-C | [CH3] (methyl radical) + N#CC=C[C]=O | 360.3 |

## NC1CC(=O)N(CO)C1

| bond | radicals formed | enthalpy of homolysis (kJ/mol) |
| --- | --- | --- |
| O-H | NC1CC(=O)N(C[O])C1 + [H] (hydrogen atom) | 447.1 |
| N-H | [NH]C1CC(=O)N(CO)C1 + [H] (hydrogen atom) | 422.4 |
| C-N | NC1C[N]C(=O)C1 + [CH2]O | 401.4 |
| C-H | NC1[CH]C(=O)N(CO)C1 + [H] (hydrogen atom) | 401.1 |
| C-H | NC1[CH]N(CO)C(=O)C1 + [H] (hydrogen atom) | 392.0 |
| C-H | N[C]1CC(=O)N(CO)C1 + [H] (hydrogen atom) | 382.7 |
| C-H | NC1CC(=O)N([CH]O)C1 + [H] (hydrogen atom) | 382.2 |
| C-O | [CH2]N1CC(N)CC1=O + [OH] (hydroxyl radical) | 381.1 |
| C-N | [NH2] (amino radical) + O=C1C[CH]CN1CO | 355.4 |

## COCOCSC

| bond | radicals formed | enthalpy of homolysis (kJ/mol) |
| --- | --- | --- |
| C-H | CO[CH]OCSC + [H] (hydrogen atom) | 414.3 |
| C-H | [CH2]OCOCSC + [H] (hydrogen atom) | 406.4 |
| C-H | [CH2]SCOCOC + [H] (hydrogen atom) | 396.1 |
| C-H | COCO[CH]SC + [H] (hydrogen atom) | 392.1 |
| C-O | C[O] (methoxy radical) + [CH2]OCSC | 373.9 |
| C-O | [CH2]OC + CSC[O] | 367.4 |
| C-O | [CH3] (methyl radical) + CSCOC[O] | 346.4 |
| C-O | COC[O] + [CH2]SC | 329.1 |
| C-S | COCOC[S] + [CH3] (methyl radical) | 310.0 |
| C-S | [CH2]OCOC + C[S] | 300.4 |

## CS(=O)(=O)CC=CC=O

| bond | radicals formed | enthalpy of homolysis (kJ/mol) |
| --- | --- | --- |
| C-H | CS(=O)(=O)C[C]=CC=O + [H] (hydrogen atom) | 462.4 |
| C-H | CS(=O)(=O)CC=[C]C=O + [H] (hydrogen atom) | 460.2 |
| C-C | [CH2]S(C)(=O)=O + [CH]=CC=O | 438.9 |
| C-H | [CH2]S(=O)(=O)CC=CC=O + [H] (hydrogen atom) | 438.7 |
| C-C | [CH]=CCS(C)(=O)=O + [CH]=O (formyl radical) | 405.1 |
| C-H | CS(=O)(=O)CC=C[C]=O + [H] (hydrogen atom) | 380.5 |
| C-H | CS(=O)(=O)[CH]C=CC=O + [H] (hydrogen atom) | 365.6 |
| C-S | [CH3] (methyl radical) + O=CC=CC[S](=O)=O | 305.0 |
| C-S | C[S](=O)=O + [CH2]C=CC=O | 227.0 |

## C=C(C)[SiH2]C

| bond | radicals formed | enthalpy of homolysis (kJ/mol) |
| --- | --- | --- |
| C-H | [CH]=C(C)[SiH2]C + [H] (hydrogen atom) | 452.1 |
| C-H | [CH2][SiH2]C(=C)C + [H] (hydrogen atom) | 424.0 |
| C-Si | C=[C]C + C[SiH2] | 396.4 |
| C-C | C=[C][SiH2]C + [CH3] (methyl radical) | 386.6 |
| Si-H | C=C(C)[SiH]C + [H] (hydrogen atom) | 384.1 |
| C-Si | C=C(C)[SiH2] + [CH3] (methyl radical) | 370.2 |
| C-H | [CH2]C(=C)[SiH2]C + [H] (hydrogen atom) | 369.6 |

## C1CC2COCNC2N1

| bond | radicals formed | enthalpy of homolysis (kJ/mol) |
| --- | --- | --- |
| C-H | C1C[C]2COCNC2N1 + [H] (hydrogen atom) | 416.5 |
| N-H | C1CC2COC[N]C2N1 + [H] (hydrogen atom) | 409.8 |
| C-H | [CH]1CNC2NCOCC12 + [H] (hydrogen atom) | 407.7 |
| C-H | [CH]1NC2NCCC2CO1 + [H] (hydrogen atom) | 402.5 |
| C-H | [CH]1OCNC2NCCC12 + [H] (hydrogen atom) | 399.2 |
| N-H | C1CC2COCNC2[N]1 + [H] (hydrogen atom) | 396.8 |
| C-H | C1CC2COCN[C]2N1 + [H] (hydrogen atom) | 383.5 |
| C-H | [CH]1CC2COCNC2N1 + [H] (hydrogen atom) | 377.6 |

## Nc1ccc(N)[nH]1

| bond | radicals formed | enthalpy of homolysis (kJ/mol) |
| --- | --- | --- |
| C-H | Nc1[c]cc(N)[nH]1 + [H] (hydrogen atom) | 497.6 |
| C-N | [NH2] (amino radical) + Nc1cc[c][nH]1 | 451.2 |
| N-H | [NH]c1ccc(N)[nH]1 + [H] (hydrogen atom) | 312.2 |
| N-H | NC1=CC=C(N)[N]1 + [H] (hydrogen atom) | 281.3 |

## CCOc1cnns1

| bond | radicals formed | enthalpy of homolysis (kJ/mol) |
| --- | --- | --- |
| C-H | CCOc1[c]nns1 + [H] (hydrogen atom) | 486.3 |
| C-O | CC[O] + [c]1cnns1 | 433.5 |
| C-H | [CH2]COc1cnns1 + [H] (hydrogen atom) | 431.6 |
| C-H | C[CH]Oc1cnns1 + [H] (hydrogen atom) | 406.7 |
| C-C | [CH3] (methyl radical) + [CH2]Oc1cnns1 | 379.2 |
| C-O | [CH2]C (ethyl radical) + [O]c1cnns1 | 261.1 |